## Geometry of CP(C)CC(=N)OCC(C)(C)C, C9H20NOP (computed, isolated molecules, Å, at the energy minimum)

32
C9H20NOP
P 1.767 -1.737 2.380
C 2.266 -0.236 3.310
C 1.686 0.030 0.153
H 1.976 -2.072 -0.005
H -2.406 2.458 -1.233
H -3.071 1.597 -2.623
C 2.268 -1.254 0.653
H -3.273 -0.485 -1.211
H -0.512 -2.170 1.651
C -2.336 -0.232 -0.715
C -0.044 -1.450 2.321
H 3.353 -0.156 3.333
C -2.149 1.839 -2.094
H -1.855 -1.158 -0.401
H -0.391 1.616 -0.081
C -1.436 0.561 -1.659
H 1.920 -0.342 4.338
H -0.300 -0.443 1.989
C -1.095 -0.281 -2.885
H -1.522 2.430 -2.763
H -2.572 0.349 0.178
O 0.525 -0.186 -0.492
C -0.165 0.985 -0.943
N 2.135 1.210 0.315
H -0.469 0.282 -3.580
H -0.444 -1.608 3.322
H 0.493 1.551 -1.605
H 3.015 1.175 0.817
H -0.561 -1.186 -2.601
H -2.006 -0.571 -3.410
H 1.844 0.677 2.887
H 3.357 -1.194 0.654

Rotational constants (GHz): 1.504, 0.404, 0.375